Geometry (computed, isolated molecules, Å, at the energy minimum)

CC(=O)CCSSCOc1ccccc1, C11H14O2S2

Rotational constants (GHz): 0.549, 0.408, 0.268

29
CC(=O)CCSSCOc1ccccc1 C11H14O2S2
C 0.42 2.58 0.85
H -2.06 2.84 -0.34
H 0.99 0.87 2.01
C -0.15 1.85 -0.35
H -1.17 -0.92 -3.49
C 1.43 1.81 1.66
H 1.08 -2.88 2.90
H -0.89 3.59 -1.40
S -2.59 0.03 -1.82
C -0.83 -2.04 0.21
S -1.94 1.83 -2.51
C -0.49 -2.52 1.48
H 2.85 -1.96 1.41
H -1.74 -2.12 -2.29
O -0.04 -1.02 -1.86
C -1.25 2.63 -1.03
H -1.86 -2.05 -0.09
C -1.31 -1.12 -2.43
H 1.76 2.40 2.50
C 1.82 -1.99 1.08
C 0.17 -1.53 -0.61
H 2.24 -1.10 -0.84
C 0.83 -2.50 1.92
H -0.52 0.88 -0.01
H 0.66 1.63 -1.05
H -1.26 -2.92 2.12
C 1.49 -1.50 -0.18
H 2.28 1.53 1.04
O 0.09 3.70 1.13

OCC/C=C/C=C/CCl, C7H11ClO

Rotational constants (GHz): 3.430, 0.376, 0.349

20
OCC/C=C/C=C/CCl C7H11ClO
C -0.11 -2.54 0.31
H 0.08 4.22 0.53
H -0.82 -0.10 1.18
C 0.30 -3.85 -0.26
H 0.24 -1.42 -1.43
H -0.17 0.99 -1.60
Cl 1.73 -4.50 0.61
H 0.85 3.38 -0.82
C -0.09 -1.40 -0.40
H 1.45 1.80 0.86
C -0.87 2.36 -0.01
O 1.28 2.71 1.10
H 0.58 -3.76 -1.31
C 0.37 3.24 0.15
C -0.50 1.02 -0.56
H -0.42 -2.53 1.35
H -1.35 2.24 0.97
C -0.50 -0.12 0.15
H -0.48 -4.60 -0.15
H -1.57 2.87 -0.67

CC(=O)Nc1cc2cccc(S)c2[nH]1, C10H10N2OS

Rotational constants (GHz): 1.137, 0.388, 0.290

24
CC(=O)Nc1cc2cccc(S)c2[nH]1 C10H10N2OS
C 2.45 1.82 -0.74
C -2.01 -2.26 -0.24
H 3.09 1.78 -1.62
C 1.86 2.84 1.39
H -2.69 -4.26 -0.11
H 2.05 3.59 2.14
H 3.48 3.47 0.13
C -0.16 -0.70 -0.65
C 2.68 2.77 0.24
C 0.81 1.95 1.57
H -2.29 -3.79 -1.77
C 0.60 0.99 0.58
N -0.34 -0.00 0.51
N -0.97 -1.77 -0.99
H -1.33 2.29 2.45
H 1.25 -0.53 -2.31
O -2.34 -1.78 0.83
C -2.72 -3.45 -0.83
H -3.76 -3.18 -0.99
C 1.40 0.91 -0.58
C 0.89 -0.18 -1.36
H -1.04 -0.25 1.19
S -0.17 1.98 3.04
H -0.75 -2.23 -1.85

C=C(/C=C/S)C(F)F, C5H6F2S

Rotational constants (GHz): 2.700, 0.934, 0.792

14
C=C(/C=C/S)C(F)F C5H6F2S
S 3.29 0.62 -0.56
H 1.68 0.27 1.15
C 1.69 0.31 0.07
C -1.82 -0.32 -0.88
H -2.80 -0.51 -0.45
C -0.95 -0.21 1.39
H -1.98 -0.41 1.65
C 0.57 0.12 -0.65
C -0.75 -0.14 -0.10
F -0.18 -1.19 1.94
H 0.62 0.17 -1.73
H 2.95 0.61 -1.86
H -1.75 -0.27 -1.95
F -0.58 0.95 1.99

OB(O)c1ccc(/C=C/[C@@H]2CCCC[C@H](B(O)O)OC2)cc1, C15H22B2O5

Rotational constants (GHz): 0.610, 0.083, 0.081

44
OB(O)c1ccc(/C=C/[C@@H]2CCCC[C@H](B(O)O)OC2)cc1 C15H22B2O5
H -2.14 -0.83 -1.07
C 4.07 0.13 -1.62
O -3.21 -0.69 1.43
H -1.22 -0.19 1.75
H -3.26 1.65 3.86
H -3.15 -2.59 2.61
C -2.14 2.26 0.60
H -0.19 -1.49 -2.14
O 6.40 -1.28 -4.26
C -0.24 -0.00 -0.67
H 7.33 -1.23 -4.49
C -1.69 -0.13 -0.35
C 4.53 -0.60 -2.73
C -2.83 1.28 2.92
C -3.09 2.29 1.81
H -1.76 1.21 3.12
H 7.79 0.22 -2.73
H 4.78 0.73 -1.06
H -2.21 3.24 0.12
B 6.03 -0.55 -3.16
H -2.19 1.61 -1.46
O -3.01 -2.47 3.55
H -1.11 2.18 0.95
C 2.75 0.09 -1.23
H 1.56 -2.02 -3.60
C 0.40 -0.75 -1.58
H 3.93 -1.95 -4.29
H -2.86 -1.48 5.75
H 2.43 0.65 -0.37
H -3.00 3.29 2.25
C 2.27 -1.42 -3.04
C -2.44 1.20 -0.48
H -4.12 2.20 1.46
H -4.55 0.05 2.72
C -1.85 -0.73 1.04
C -3.46 -0.10 2.72
C 1.82 -0.68 -1.94
H 0.32 0.75 -0.12
O 6.89 0.21 -2.43
H -3.51 1.00 -0.48
B -3.14 -1.15 3.86
C 3.60 -1.38 -3.43
O -3.02 -0.74 5.16
H -1.50 -1.77 1.04

C[C@@]1(OC(=O)C2CCCCC2)CCC[C@@H]2SC[C@H](N)[C@H]2C1, C17H29NO2S

Rotational constants (GHz): 0.518, 0.153, 0.135

50
C[C@@]1(OC(=O)C2CCCCC2)CCC[C@@H]2SC[C@H](N)[C@H]2C1 C17H29NO2S
H -2.03 0.66 0.44
H 5.06 -0.54 0.07
H 2.58 2.75 -0.59
C -0.46 -2.18 -2.26
C -3.80 0.35 -1.51
C -2.64 -0.67 1.98
C -3.85 0.18 2.35
H 2.55 -0.17 1.78
C 4.56 -0.26 1.01
S -5.00 0.06 0.96
H -1.77 -2.29 -0.20
H 0.08 -2.93 -1.69
C 3.05 -0.38 0.83
C 2.94 2.04 0.17
C 2.55 0.62 -0.22
H -1.43 -2.59 -2.54
C -0.65 -0.92 -1.41
H 4.90 -0.96 1.77
H 4.54 1.41 2.36
C -2.80 -0.07 -2.58
H -3.02 0.51 -3.48
O 0.74 -0.51 -1.20
H -2.96 -1.11 -2.86
C -3.72 -0.48 -0.24
H -3.54 1.21 2.51
H 2.43 2.30 1.10
H -0.52 -1.43 0.65
H 4.94 1.97 -0.61
C 4.96 1.16 1.38
C -2.38 -0.37 0.49
H 6.04 1.24 1.47
H 4.71 3.18 0.64
H -3.92 -1.53 -0.47
H 0.10 -1.94 -3.16
C 4.45 2.16 0.35
H -0.74 0.30 -3.13
H 2.99 0.36 -1.18
C -1.32 -1.30 -0.08
C 1.05 0.47 -0.34
H 2.78 -1.40 0.53
H -1.25 1.12 -1.67
H -4.81 0.27 -1.92
H -2.91 -1.72 2.09
H -0.84 -1.12 2.83
N -1.54 -0.39 2.88
C -1.33 0.18 -2.22
H -4.33 -0.18 3.26
O 0.24 1.12 0.29
H -1.08 0.47 2.61
H -3.64 1.40 -1.25